**Heats of reaction (computed, gas phase, 298.15 K, machine-learned potential, ±0.7 kcal/mol)**

| reaction | type | reaction enthalpy (kcal/mol) | Gibbs energy of reaction (kcal/mol) |
| --- | --- | --- | --- |
| CC(=O)C(C)CCCN + C#N → CC(CCCN)C(C)(O)C#N | addition of hydrogen cyanide to the carbonyl group | -9.4 | 1.2 |
| CC(=O)C(C)CCCN + CN → CN=C(C)C(C)CCCN + O | imine formation with methylamine | 0.5 | 1.0 |
| Oc1cccc(C2CC2)c1O + ClCl → Oc1ccc(Cl)c(C2CC2)c1O + Cl | chlorination of the aromatic ring | -28.4 | -27.6 |
| Oc1cccc(C2CC2)c1O + O[N+](=O)[O-] → O=[N+]([O-])c1ccc(O)c(O)c1C1CC1 + O | nitration of the aromatic ring with nitric acid | -28.8 | -27.0 |
| Cc1cc(CN)nc(Br)n1 + ClCl → Cc1nc(Br)nc(CN)c1Cl + Cl | chlorination of the aromatic ring | -27.8 | -26.9 |
| CS(=O)(=O)c1cccc(C(=O)OCC2CC2)c1 + ClCl → CS(=O)(=O)c1cccc(C(=O)OCC2CC2Cl)c1 + Cl | chlorination of a saturated carbon | -27.7 | -26.7 |
| CS(=O)(=O)c1cccc(C(=O)OCC2CC2)c1 + ClCl → O=C(OCC1CC1)c1cccc(S(=O)(=O)CCl)c1 + Cl | chlorination of a saturated carbon | -23.1 | -22.3 |